Enthalpies of isomers, computed (isolated molecules, 298.15 K)

**C9H19NSi (±0.5 kcal/mol)**

| isomer | relative enthalpy (kcal/mol) |
| --- | --- |
| C=C[C@@H]([SiH3])N/C=C/C(C)(C)C | 30.3 |
| C/N=C(\CC1CC1)[Si](C)(C)C | 9.1 |
| C[Si](C)(C)C(=N)CC1CCC1 | 0.0 |

**C7H8N2O (±0.2 kcal/mol)**

| isomer | relative enthalpy (kcal/mol) |
| --- | --- |
| CC(=O)C/C=C\C=N/C#N | 3.3 |
| CC(=O)C/C=C\C=N\C#N | 2.2 |
| CC(=O)C/C=C/C=N\C#N | 0.2 |
| CC(=O)C/C=C/C=N/C#N | 0.0 |

**C7H12O4 (±0.2 kcal/mol)**

| isomer | relative enthalpy (kcal/mol) |
| --- | --- |
| CC(=O)O[C@@H]1CCC[C@@H](O)O1 | 0.3 |
| CC(=O)O[C@@H]1CCC[C@H](O)O1 | 0.0 |

**C11H13NS (±0.2 kcal/mol)**

| isomer | relative enthalpy (kcal/mol) |
| --- | --- |
| CS/N=C\C=C/Cc1ccccc1 | 2.6 |
| CS/N=C/C=C\Cc1ccccc1 | 1.7 |
| CS/N=C\C=C\Cc1ccccc1 | 0.5 |
| CS/N=C/C=C/Cc1ccccc1 | 0.0 |

**C8H13ClO (±0.2 kcal/mol)**

| isomer | relative enthalpy (kcal/mol) |
| --- | --- |
| CC[C@@H]1CC[C@H](CCl)C1=O | 0.8 |
| CC[C@@H]1CC[C@@H](CCl)C1=O | 0.0 |

**C9H16O2 (±0.2 kcal/mol)**

| isomer | relative enthalpy (kcal/mol) |
| --- | --- |
| CC(C)(C)[C@@H]1C[C@@H]1CC(=O)O | 4.2 |
| CC(C)(C)[C@@H]1C[C@H]1CC(=O)O | 0.0 |